Geometry of NNc1[nH]nnc1/C(CCc1ccccc1)=N/O, C11H14N6O, calculated (isolated molecules, Å, at the energy minimum)

32
C11H14N6O
C 0.19 1.32 2.26
N 2.76 1.19 -1.05
C -0.11 -1.05 1.41
C 1.38 -2.28 -0.05
C -0.18 1.73 0.87
H 2.01 -1.18 1.68
H 0.17 -0.47 3.46
C 0.58 1.25 -1.51
H 0.47 -3.28 -1.72
H -0.79 -0.74 -2.84
C -1.18 -1.43 0.60
H 2.05 0.72 -2.93
C -0.33 -0.10 2.56
C 0.30 -2.66 -0.85
C 0.80 1.56 -0.18
N 1.81 1.04 -2.01
H -1.40 -0.05 2.78
C 1.17 -1.49 1.07
N 2.15 1.51 0.04
H -0.24 2.02 2.98
C -0.98 -2.24 -0.52
H -3.05 2.47 1.18
N -1.36 2.09 0.49
N -0.57 1.16 -2.24
H -2.18 -1.09 0.85
H 1.27 1.35 2.34
N -0.51 0.15 -3.24
H -1.38 1.15 -1.63
H -1.82 -2.54 -1.12
H 2.38 -2.60 -0.30
O -2.26 2.08 1.57
H -1.16 0.40 -3.97

Rotational constants (GHz): 0.506, 0.461, 0.383